Weakest bonds of unstable molecules, computed (gas phase, 298.15 K, machine-learned potential, ±0.02 eV)

| molecule | weakest bond | bond dissociation enthalpy (eV) |
| --- | --- | --- |
| CCC=CN[N+](=O)[O-] | N-N | 1.449 |